Calculated geometry and vibrations (gas phase, Å, at the energy minimum)

C(=N/[C@@H]1CC[C@H]2CC[C@H]2C1)/c1ccccc1, C15H19N:

35
C(=N/[C@@H]1CC[C@H]2CC[C@H]2C1)/c1ccccc1
H 1.9163 -3.9813 -0.4509
H -1.3208 1.4226 -0.8854
C -0.8348 3.5331 -0.5165
C -0.9320 -3.6499 -2.2554
H 1.0281 1.8875 -1.1085
H -1.4093 -4.0292 -3.1477
C 0.2378 3.0820 0.5031
C 1.3716 2.2957 -0.1530
C 0.9376 -3.6199 -0.7401
C -0.4088 0.8331 1.7294
H -2.6944 2.2786 -0.1638
C 1.8490 1.1363 0.7133
C -1.5837 -2.7130 -1.4604
H -1.4021 2.7282 1.8740
H -1.4879 -1.4988 0.3028
H -0.0219 0.9923 2.7392
C -0.9690 -2.2165 -0.3168
H 2.2039 1.4881 1.6856
C 0.3308 -4.1048 -1.8920
H -1.2692 0.1647 1.8271
H 0.8394 -4.8383 -2.5014
N 1.1927 -0.9846 1.6834
C 0.7000 0.1561 0.9289
C 1.0135 -2.1739 1.2631
H -0.5035 3.7031 -1.5399
H 2.6801 0.6174 0.2330
H 0.6437 3.8482 1.1643
H 2.1965 2.9703 -0.3870
C 0.3059 -2.6552 0.0474
H -1.3842 4.4060 -0.1674
C -1.6084 2.2287 -0.2103
H 1.4733 -2.9624 1.8586
H 0.3227 -0.1347 -0.0575
C -0.8408 2.1590 1.1308
H -2.5720 -2.3685 -1.7301

Frequencies (harmonic, cm-1): 28, 40, 59, 108, 141, 182, 199, 255, 293, 308, 354, 394, 400, 410, 459, 488, 512, 580, 620, 628, 670, 685, 711, 758, 771, 784, 820, 846, 864, 889, 903, 915, 940, 954, 959, 966, 980, 992, 1002, 1009, 1017, 1049, 1062, 1071, 1084, 1099, 1107, 1147, 1160, 1174, 1184, 1200, 1220, 1228, 1233, 1251, 1261, 1266, 1290, 1306, 1318, 1326, 1345, 1347, 1354, 1374, 1394, 1396, 1408, 1415, 1481, 1483, 1485, 1495, 1501, 1510, 1529, 1626, 1649, 1686, 3009, 3019, 3019, 3033, 3047, 3055, 3059, 3064, 3065, 3079, 3085, 3086, 3108, 3123, 3174, 3184, 3193, 3201, 3209
Zero-point energy: 8.382 eV
Entropy at 298.15 K (vibrations below 60 cm^-1 counted as 60): 482.0 J/(mol K)
Rotational constants (GHz): 0.994, 0.309, 0.273

CC(C)(C)C[C@@H](N)CF, C7H16FN:

25
CC(C)(C)C[C@@H](N)CF
H 2.8295 0.9718 0.8127
H 0.7781 -1.1223 2.8952
H 1.0520 -0.9789 -1.6199
H -2.4826 -1.3736 -0.4186
C -0.5258 1.2310 -1.5377
C 1.1263 -0.1166 1.0032
H -1.0685 2.0381 -1.0408
H -0.7680 0.8865 1.0931
C -0.0106 -1.2090 -1.5483
C -2.2649 -0.4027 -0.8664
H -0.8886 1.1721 -2.5653
C 1.2654 -0.2265 2.5102
H -0.3976 -1.3255 -2.5615
H 0.8582 0.6566 3.0062
H -0.8522 -0.8609 1.1774
F 2.6128 -0.3072 2.8478
H 1.4803 1.8759 0.7576
H -2.6241 -0.4157 -1.8961
H 1.5433 -1.0322 0.5777
H -2.8309 0.3558 -0.3224
N 1.8848 0.9987 0.4495
C -0.3564 -0.0332 0.6597
C -0.7669 -0.0990 -0.8237
H 0.5314 1.4825 -1.5551
H -0.1251 -2.1657 -1.0346

Frequencies (harmonic, cm-1): 48, 89, 142, 161, 242, 262, 271, 290, 299, 308, 314, 350, 386, 410, 456, 480, 579, 762, 858, 899, 907, 938, 950, 955, 964, 1019, 1038, 1054, 1070, 1128, 1147, 1182, 1245, 1259, 1286, 1294, 1322, 1356, 1393, 1400, 1401, 1421, 1428, 1433, 1476, 1486, 1494, 1499, 1510, 1512, 1518, 1531, 1660, 2995, 3020, 3022, 3027, 3037, 3043, 3056, 3089, 3095, 3096, 3104, 3106, 3113, 3141, 3482, 3572
Zero-point energy: 6.192 eV
Entropy at 298.15 K (vibrations below 60 cm^-1 counted as 60): 423.9 J/(mol K)
Rotational constants (GHz): 2.995, 0.799, 0.752

CC(=O)N[C@@H](N)C(=O)NCS, C5H11N3O2S:

22
CC(=O)N[C@@H](N)C(=O)NCS
H 1.0071 -3.0360 2.8548
H 0.7868 0.6464 -1.3395
C -1.0040 1.5796 -1.7672
H -0.6360 -1.6627 1.8455
N -1.7500 -0.7492 0.1105
S 2.0410 -1.1028 3.7415
C 1.3868 -2.1309 2.3910
H 0.5737 1.9067 -3.2264
H -0.4598 3.3066 -2.8660
O -2.1257 1.8293 -1.3527
N -0.2030 0.6720 -1.1475
H -1.6215 -1.4567 -0.6032
N 0.3367 -1.5158 1.6281
H 2.2054 -2.3831 1.7245
H -0.8656 0.9607 0.8011
H 2.6474 -0.2287 2.9300
H -1.0872 1.9895 -3.8456
C 0.6182 -0.5563 0.7292
H -2.5587 -0.2010 -0.1557
O 1.7554 -0.2297 0.4187
C -0.4408 2.2282 -3.0042
C -0.6062 0.1340 0.1330

Frequencies (harmonic, cm-1): 28, 41, 50, 85, 98, 115, 154, 226, 253, 283, 316, 356, 385, 440, 494, 528, 542, 577, 608, 650, 690, 697, 775, 805, 896, 924, 986, 1021, 1060, 1066, 1074, 1135, 1176, 1213, 1247, 1269, 1307, 1332, 1372, 1406, 1418, 1466, 1482, 1491, 1532, 1568, 1675, 1731, 1741, 2705, 3037, 3061, 3101, 3146, 3151, 3166, 3495, 3578, 3595, 3607
Zero-point energy: 4.800 eV
Entropy at 298.15 K (vibrations below 60 cm^-1 counted as 60): 476.3 J/(mol K)
Rotational constants (GHz): 2.416, 0.387, 0.361